Bonds broken and formed (computed, isolated molecules, 298.15 K, bond dissociation enthalpies in kJ/mol, machine-learned potential, ±2 kJ/mol):

O=CCC=CCC1CC1 + Br -> O=CCBr + C=CCC1CC1
Broken: C-C in O=CCC=CCC1CC1 392, Br-H in Br 365
Formed: C-Br in O=CCBr 256, C-H in C=CCC1CC1 465
ΔH = 757 - 721 = 36 kJ/mol

O=S(=O)(O)OCC=CCO + ClCl -> O=S(=O)(O)OCCl + OCC=CCl
Broken: C-C in O=S(=O)(O)OCC=CCO 449, Cl-Cl in ClCl 242
Formed: C-Cl in O=S(=O)(O)OCCl 351, C-Cl in OCC=CCl 397
ΔH = 691 - 748 = -57 kJ/mol

O=[N+]([O-])CC=CCC1CC1 + C -> CC=CC[N+](=O)[O-] + CC1CC1
Broken: C-C in O=[N+]([O-])CC=CCC1CC1 417, C-H in C 438
Formed: C-C in CC=CC[N+](=O)[O-] 431, C-H in CC1CC1 412
ΔH = 855 - 843 = 12 kJ/mol